## Acidities, computed (isolated molecules, 298.15 K, machine-learned potential, ±0.6 kcal/mol)

### COC(=O)c1cnccc1C(N)=O

| ion formed | atom | deprotonation enthalpy (kcal/mol) |
| --- | --- | --- |
| COC(=O)c1cnccc1C([NH-])=O | N | 344.7 |

### COC(=O)c1cnccc1CO

| ion formed | atom | deprotonation enthalpy (kcal/mol) |
| --- | --- | --- |
| COC(=O)c1cnccc1C[O-] | O | 363.9 |